Isomers (calculated, isolated molecules, 298.15 K):

C9H16N6O2S (±0.3 kcal/mol)

isomer	enthalpy above the lowest of these (kcal/mol)
CNC[C@H](C)[C@H]1S[C@@]1(CCO)/N=N/c1nnno1	0.0
CNC[C@H](C)[C@H]1S[C@]1(CCO)/N=N/c1nnno1	3.7

C15H24N2OS (±0.3 kcal/mol)

isomer	enthalpy above the lowest of these (kcal/mol)
CS[C@H]1CCC[C@@H]([C@H](O)[C@H]2CCc3[nH]ncc3C2)C1	0.0
CS[C@H]1CCC[C@H]([C@@H](O)[C@@H]2CCc3[nH]ncc3C2)C1	0.9
CS[C@H]1CCC[C@H]([C@H](O)[C@H]2CCc3[nH]ncc3C2)C1	1.7

C12H19N3OS2 (±0.3 kcal/mol)

isomer	enthalpy above the lowest of these (kcal/mol)
c1nsc2c1N[C@H](S[C@@H]1NCCCO1)CCCC2	0.0
c1nsc2c1N[C@H](S[C@H]1NCCCO1)CCCC2	0.8

C4H4FNO2S2 (±0.5 kcal/mol)

isomer	enthalpy above the lowest of these (kcal/mol)
CS(=O)(=O)c1csc(F)n1	0.0
CS(=O)(=O)c1nc(F)cs1	2.0

C10H15NOSi (±0.2 kcal/mol)

isomer	enthalpy above the lowest of these (kcal/mol)
C[Si](C)(C)O/C=C\c1ccncc1	0.0
C[Si](C)(C)O/C=C/c1ccncc1	0.9

C2H5NO2 (±0.15 kcal/mol)

isomer	enthalpy above the lowest of these (kcal/mol)
O/C=N/CO	0.0
O/C=N\CO	0.2

C13H10N2O2 (±0.3 kcal/mol)

isomer	enthalpy above the lowest of these (kcal/mol)
CC#CCC(=O)O/N=C/c1ccc(C#N)cc1	0.0
CC#CCC(=O)O/N=C\c1ccc(C#N)cc1	1.8

C4H8N2O2 (±0.4 kcal/mol)

isomer	enthalpy above the lowest of these (kcal/mol)
NC(=O)C/N=C/CO	0.0
C=CCN(N)C(=O)O	14.9
NCC/C=C\ON=O	73.6
NC[C@H]1C[C@@H]1[N+](=O)[O-]	78.3